Electron affinities of radicals, computed (gas phase, 298.15 K, from a machine-learned potential, ±2 kJ/mol):

{"radical": "C1=NC(C2CC2)=C[N]1", "anion": "c1nc(C2CC2)c[n-]1", "electron_affinity_kj_per_mol": 225}
{"radical": "C1=C(Cc2ccccc2)N=C(C2CC2)[N]1", "anion": "c1ccc(Cc2c[n-]c(C3CC3)n2)cc1", "electron_affinity_kj_per_mol": 236}
{"radical": "C1=C(C2CC2)N=C(Cc2ccccc2)[N]1", "anion": "c1ccc(Cc2nc(C3CC3)c[n-]2)cc1", "electron_affinity_kj_per_mol": 238}
{"radical": "[C]#Cc1cccc(C#C)n1", "anion": "[C-]#Cc1cccc(C#C)n1", "electron_affinity_kj_per_mol": 340}
{"radical": "[C]#Cc1cccc(C(=O)OC)n1", "anion": "[C-]#Cc1cccc(C(=O)OC)n1", "electron_affinity_kj_per_mol": 344}
{"radical": "[C]#Cc1cccc(Br)n1", "anion": "[C-]#Cc1cccc(Br)n1", "electron_affinity_kj_per_mol": 354}
{"radical": "[C]#Cc1cccc(C#N)n1", "anion": "[C-]#Cc1cccc(C#N)n1", "electron_affinity_kj_per_mol": 370}